Enthalpies of isomers (computed, isolated molecules, 298.15 K)

C15H25NO2 (±1.2 kJ/mol)

isomer                                          enthalpy above the lowest of these (kJ/mol)
O=C(O[C@@H]1CCC[C@@H]2CCCCCC[C@@H]21)[C@H]1CN1  0.0
O=C(O[C@@H]1CCC[C@@H]2CCCCCC[C@H]21)[C@H]1CN1   2.3
O=C(O[C@@H]1CCC[C@@H]2CCCCCC[C@H]21)[C@@H]1CN1  2.3
O=C(O[C@@H]1CCC[C@H]2CCCCCC[C@@H]21)[C@H]1CN1   12.0

C6H11N3O3 (±2 kJ/mol)

isomer                             enthalpy above the lowest of these (kJ/mol)
CC(=O)CNC(=O)[C@@H](N)C(N)=O       0.0
CC(=O)N[C@@H](N)C(=O)NCC=O         47.6
NC(=O)C1CCN([N+](=O)[O-])CC1       355.7
N[C@@H](C(=O)NCC1CC1)[N+](=O)[O-]  411.2

C6H9BrO2 (±0.8 kJ/mol)

isomer            enthalpy above the lowest of these (kJ/mol)
CC(=O)OC/C=C/CBr  0.0
CC(=O)OC/C=C\CBr  1.5

C17H29NO (±1.2 kJ/mol)

isomer                                   enthalpy above the lowest of these (kJ/mol)
OC[C@@]12CCCC[C@H]1N(/C=C/C1CCCCC1)CC2   0.0
OC[C@@]12CCCC[C@@H]1N(/C=C/C1CCCCC1)CC2  6.2
OC[C@@]12CCCC[C@@H]1N(/C=C\C1CCCCC1)CC2  15.9
OC[C@@]12CCCC[C@H]1N(/C=C\C1CCCCC1)CC2   35.2

C4H6FNO (±1.4 kJ/mol)

isomer            enthalpy above the lowest of these (kJ/mol)
C=C[C@@H](F)OC=N  0.0
NCCC(F)=C=O       65.8

C10H13NO3 (±3 kJ/mol)

isomer                         enthalpy above the lowest of these (kJ/mol)
CO[C@@](O)(Cc1ccccc1)C(N)=O    0.0
O=C(O)[C@@H](NCCO)c1ccccc1     28.8
CC(=O)Oc1cccc(NCCO)c1          47.5
NCCC(=O)OCOc1ccccc1            55.8
COCNC(=O)c1cccc(CO)c1          64.8
CO[C@@](O)(C=O)Cc1ccc(N)cc1    85.6
C=C[C@@H](OC/C=C/CC#N)OC(C)=O  182.0
CC(C)c1cccc(OC[N+](=O)[O-])c1  323.9

C2H7NOSi (±0.6 kJ/mol)

isomer           enthalpy above the lowest of these (kJ/mol)
C/C([SiH3])=N/O  0.0
C/C([SiH3])=N\O  0.2

C19H30N2O2 (±1.4 kJ/mol)

isomer                                                                          enthalpy above the lowest of these (kJ/mol)
C=C[C@@H]1CCC[C@@H]2O[C@H](CN[C@@H]3[C@@H]4CCCC[C@@H]4[C@@H]4O[C@H]34)N[C@H]12  0.0
C=C[C@@H]1CCC[C@@H]2O[C@H](CN[C@@H]3[C@@H]4CCCC[C@H]4[C@@H]4O[C@H]34)N[C@@H]12  38.9
C=C[C@@H]1CCC[C@@H]2O[C@@H](CN[C@@H]3[C@H]4CCCC[C@@H]4[C@H]4O[C@@H]34)N[C@H]12  39.4